Tautomers, calculated (isolated molecules, 298.15 K, ±0.016 eV)

tautomer A	tautomer B	ΔH (A to B) (eV)	ΔG (A to B) (eV)	B at equilibrium (%)
O=C1CCCN1S	OC1=CCCN1S	0.974	0.999	<1
C#Cc1nc[nH]n1	C#Cc1nnc[nH]1	0.215	0.210	<1
C#Cc1nc[nH]n1	C#Cc1ncn[nH]1	-0.030	-0.031	77
CCCC=CC(C)=O	C=C(O)CC=CCC	0.574	0.600	<1
CCCC=CC(C)=O	CCC=CCC(C)=O	0.089	0.081	4
CCCC=CC(C)=O	C=C(O)C=CCCC	0.458	0.481	<1
CCCC=CC(C)=O	CCC=CC=C(C)O	0.335	0.344	<1
O=C(O)CC1=CCC1	OC(O)=CC1=CCC1	0.835	0.844	<1
COCC(O)C(C)=O	COC=C(O)C(C)O	0.469	0.481	<1
COCC(O)C(C)=O	COCC(O)=C(C)O	0.343	0.361	<1
COCC(O)C(C)=O	C=C(O)C(O)COC	0.477	0.510	<1
COCC(O)C(C)=O	COCC(=O)C(C)O	0.094	0.101	2
C=CC(=O)C1CC1	C=CC(O)=C1CC1	0.877	0.874	<1